**Computed geometry (isolated molecules, Å, at the energy minimum)**

C/C(=C\CF)Cc1ccccc1, C11H13F

25
C11H13F
H -1.789 4.163 -0.150
H -1.806 -0.762 -1.071
C 0.582 -0.872 1.352
C -1.255 2.121 0.182
H 0.458 2.139 -1.922
H -1.914 1.936 1.023
H 2.734 -3.492 1.389
H 0.363 0.041 1.891
C -0.896 3.549 -0.029
F -0.229 4.036 1.097
C 0.056 1.147 -1.743
H -2.069 -0.252 0.591
H 1.387 -4.103 -0.596
C 1.627 -1.689 1.765
C -1.321 -0.313 -0.201
C -0.187 -1.211 0.237
H 0.892 0.458 -1.611
C -0.853 1.077 -0.552
H 2.212 -1.416 2.632
H -0.471 -2.650 -1.324
C 1.165 -3.199 -0.047
H -0.480 0.828 -2.639
C 1.922 -2.856 1.066
H -0.243 3.700 -0.884
C 0.117 -2.379 -0.457

Rotational constants (GHz): 1.928, 0.450, 0.402

C/C(=C/CF)[S@@](C)=O, C5H9FOS

17
C5H9FOS
H 1.861 0.792 -1.243
C -1.686 0.333 1.179
C 1.381 0.310 -0.399
H 1.938 -0.500 1.512
H -1.050 1.153 1.505
F 1.489 1.448 1.680
H -2.342 0.009 1.984
O -1.525 -2.118 0.199
S -0.644 -1.078 0.779
H -1.477 0.061 -1.880
C -0.492 -0.404 -1.915
C 2.056 0.412 0.930
H 0.100 0.077 -2.691
H -2.274 0.603 0.304
H 3.113 0.643 0.819
C 0.202 -0.289 -0.598
H -0.649 -1.451 -2.166

Rotational constants (GHz): 2.447, 1.272, 1.028

C/C(=C/CF)c1ccc(Cl)cc1, C10H10ClF

22
C10H10ClF
C -2.383 0.194 0.966
C 1.496 1.500 -2.088
C -1.006 -0.385 0.815
H -1.289 -1.791 2.330
F 1.587 -1.634 2.465
H -2.941 -0.327 1.741
C -0.605 -1.413 1.580
H 1.188 -1.924 0.514
C 1.164 0.669 0.134
H 2.978 1.609 -0.545
H 0.605 -3.172 1.637
H -2.944 0.121 0.034
H -1.592 0.188 -1.773
C 0.212 1.107 -2.443
C 1.980 1.288 -0.805
Cl 2.504 2.274 -3.264
H -2.325 1.252 1.222
C -0.594 0.496 -1.492
C 0.711 -2.100 1.475
H 1.532 0.511 1.139
C -0.130 0.256 -0.196
H -0.146 1.281 -3.446

Rotational constants (GHz): 1.493, 0.419, 0.346

C/C(=C\CF)c1ccc(Cl)cc1, C10H10ClF

22
C10H10ClF
H -0.461 1.616 -2.501
C 0.125 0.694 -0.642
H -2.260 -0.443 -0.028
Cl -0.931 -3.936 3.032
H -2.693 -2.331 1.492
C -0.828 0.885 -1.786
H 1.496 -2.679 2.267
C -1.684 -1.984 1.326
H 1.484 2.474 -2.312
H -1.788 1.254 -1.424
C 0.920 -1.109 0.915
C -0.625 -2.603 1.973
C -0.128 -0.454 0.258
H 1.746 1.402 0.484
H -1.009 -0.058 -2.300
F 0.464 3.710 -1.110
H 2.393 3.183 -0.967
C 0.681 -2.174 1.770
C -1.428 -0.921 0.469
C 1.448 2.728 -1.253
H 1.939 -0.795 0.738
C 1.139 1.541 -0.401

Rotational constants (GHz): 2.765, 0.304, 0.285